# Proton affinities (calculated, isolated molecules, 298.15 K, ±2 kJ/mol)

## COc1ccc(C2C=CC(O)C=C2)cc1

ion formed: atom | proton affinity (kJ/mol)
C[OH+]c1ccc(C2C=CC(O)C=C2)cc1: O | 793

## C=C(C)NC(=O)Nc1ccc(Cl)cc1

C=C(C)NC(=[OH+])Nc1ccc(Cl)cc1: O | 911

## CSC1CCC(C#N)C1

C[SH+]C1CCC(C#N)C1: S | 853
CSC1CCC(C#[NH+])C1: N | 809

## O=C(OC[N+](=O)[O-])c1cccc(F)c1

O=[N+]([O-])COC(=[OH+])c1cccc(F)c1: O | 795

## C=Cc1cc2csnc2cc1C(N)=O

C=Cc1cc2cs[nH+]c2cc1C(N)=O: N | 906
C=Cc1cc2csnc2cc1C(N)=[OH+]: O | 902

## C=CCNC=CS(C)(=O)=O

C=CC[NH2+]C=CS(C)(=O)=O: N | 881
C=CCNC=CS(C)(=O)=[OH+]: O | 873

## C#Cc1ccc(C(=O)OC)o1

C#Cc1ccc(C(=[OH+])OC)o1: O | 858
C#Cc1ccc(C(=O)[OH+]C)o1: O | 767

## O=C(CF)OCc1ccc(F)cc1

[OH+]=C(CF)OCc1ccc(F)cc1: O | 823
O=C(CF)[OH+]Cc1ccc(F)cc1: O | 753

## COc1ccc(C(N)=O)o1

COc1ccc(C(N)=[OH+])o1: O | 911
C[OH+]c1ccc(C(N)=O)o1: O | 723

## Oc1cccc2cc(C3CC3)[nH]c12

[OH2+]c1cccc2cc(C3CC3)[nH]c12: O | 757

## C=NOC(=O)CCOC

C=NOC(=[OH+])CCOC: O | 887
C=[NH+]OC(=O)CCOC: N | 865